# Electron affinities of radicals (computed, gas phase, 298.15 K, ±0.02 eV)

{"radical": "[C]#CCC(=O)OC(C)C", "anion": "[C-]#CCC(=O)OC(C)C", "electron_affinity_ev": 3.142}
{"radical": "C#C[CH]C(=O)OC(C)C", "anion": "C#C[CH-]C(=O)OC(C)C", "electron_affinity_ev": 2.029}